Reaction energies, calculated (gas phase, 298.15 K, from a machine-learned potential, ±5 kJ/mol):

{"reaction": "CC(c1ccc2cc(C(=O)O)ncc2c1)C1CCCC1 + chlorine, ClCl ⇌ CC(c1cc2cnc(C(=O)O)cc2cc1Cl)C1CCCC1 + hydrogen chloride, Cl", "reaction_enthalpy_kj_per_mol": -116.3, "gibbs_energy_of_reaction_kj_per_mol": -113.1}
{"reaction": "CC(c1ccc2cc(C(=O)O)ncc2c1)C1CCCC1 + methylamine, CN ⇌ CNC(=O)c1cc2ccc(C(C)C3CCCC3)cc2cn1 + water, O", "reaction_enthalpy_kj_per_mol": -38.2, "gibbs_energy_of_reaction_kj_per_mol": -36.7}
{"reaction": "CC(c1ccc2cc(C(=O)O)ncc2c1)C1CCCC1 + chlorine, ClCl ⇌ CC(c1ccc2cc(C(=O)O)ncc2c1)C1CCC(Cl)C1 + hydrogen chloride, Cl", "reaction_enthalpy_kj_per_mol": -133.4, "gibbs_energy_of_reaction_kj_per_mol": -128.3}
{"reaction": "CC(c1ccc2cc(C(=O)O)ncc2c1)C1CCCC1 + methane, C ⇌ ethylcyclopentane, CCC1CCCC1 + Cc1ccc2cc(C(=O)O)ncc2c1", "reaction_enthalpy_kj_per_mol": 19.6, "gibbs_energy_of_reaction_kj_per_mol": 4.6}